Conformers (computed, gas phase, atoms numbered as in the SMILES, hydrogens last, from a machine-learned potential, ±0.004 eV):

CC(C)CC(=O)NCc1ccco1:

conformer,shape,energy above the lowest (eV)
1,C1-C2-C4-C5 -177°; C2-C4-C5-O6 63°; C4-C5-N7-C8 167°; C5-N7-C8-C9 -79°; N7-C8-C9-C10 99°,0.000
2,C1-C2-C4-C5 65°; C2-C4-C5-O6 44°; C4-C5-N7-C8 -171°; C5-N7-C8-C9 84°; N7-C8-C9-C10 -100°,0.024
3,C1-C2-C4-C5 176°; C2-C4-C5-O6 -110°; C4-C5-N7-C8 -164°; C5-N7-C8-C9 78°; N7-C8-C9-C10 -102°,0.036
4,C1-C2-C4-C5 -66°; C2-C4-C5-O6 78°; C4-C5-N7-C8 165°; C5-N7-C8-C9 -77°; N7-C8-C9-C10 97°,0.038
5,C1-C2-C4-C5 -174°; C2-C4-C5-O6 44°; C4-C5-N7-C8 -179°; C5-N7-C8-C9 -136°; N7-C8-C9-C10 115°,0.041

c1cncc(/N=N/[C@@]23CC[C@@H]2CCO3)c1:

conformer,shape,energy above the lowest (eV)
1,C4-C5-N6-N7 -178°; N6-N7-C8-C9 -55°,0.000
2,C4-C5-N6-N7 176°; N6-N7-C8-C9 -20°,0.043
3,C4-C5-N6-N7 21°; N6-N7-C8-C9 -21°,0.050
4,C4-C5-N6-N7 177°; N6-N7-C8-C9 -102°,0.052
5,C4-C5-N6-N7 -21°; N6-N7-C8-C9 143°,0.090

N#Cc1ccc(COC(=S)CCO)cc1:

conformer,shape,energy above the lowest (eV)
1,C5-C6-C7-O8 -129°; C6-C7-O8-C9 80°; C7-O8-C9-S10 4°; O8-C9-C11-C12 98°; C9-C11-C12-O13 74°,0.000
2,C5-C6-C7-O8 53°; C6-C7-O8-C9 80°; C7-O8-C9-S10 2°; O8-C9-C11-C12 115°; C9-C11-C12-O13 76°,0.000
3,C5-C6-C7-O8 -88°; C6-C7-O8-C9 178°; C7-O8-C9-S10 1°; O8-C9-C11-C12 57°; C9-C11-C12-O13 -76°,0.033
4,C5-C6-C7-O8 127°; C6-C7-O8-C9 163°; C7-O8-C9-S10 5°; O8-C9-C11-C12 91°; C9-C11-C12-O13 -60°,0.039
5,C5-C6-C7-O8 95°; C6-C7-O8-C9 173°; C7-O8-C9-S10 3°; O8-C9-C11-C12 97°; C9-C11-C12-O13 -56°,0.049

CC(=O)N[C@@H](CC(F)(F)F)OC(C)=O:

conformer,shape,energy above the lowest (eV)
1,C1-C2-N4-C5 173°; C2-N4-C5-C6 138°; N4-C5-C6-C7 179°; C5-C6-C7-F8 48°; N4-C5-O11-C12 -59°; hydrogen bond N4-H···O14 2.26 Å,0.000
2,C1-C2-N4-C5 -168°; C2-N4-C5-C6 -49°; N4-C5-C6-C7 -153°; C5-C6-C7-F8 61°; N4-C5-O11-C12 70°,0.010
3,C1-C2-N4-C5 -171°; C2-N4-C5-C6 -52°; N4-C5-C6-C7 -64°; C5-C6-C7-F8 70°; N4-C5-O11-C12 69°,0.025
4,C1-C2-N4-C5 173°; C2-N4-C5-C6 153°; N4-C5-C6-C7 70°; C5-C6-C7-F8 -169°; N4-C5-O11-C12 159°,0.027
5,C1-C2-N4-C5 179°; C2-N4-C5-C6 160°; N4-C5-C6-C7 -59°; C5-C6-C7-F8 -48°; N4-C5-O11-C12 153°,0.053

CC(=O)c1cc(/C=N/O)ccc1OC(F)(F)F:

conformer,shape,energy above the lowest (eV)
1,C1-C2-C4-C5 -156°; C5-C6-C7-N8 179°; C7-N8-O9-H23 -180°; C11-C12-O13-C14 -83°; C12-O13-C14-F15 -177°,0.000
2,C1-C2-C4-C5 154°; C5-C6-C7-N8 -2°; C7-N8-O9-H23 -180°; C11-C12-O13-C14 83°; C12-O13-C14-F15 175°,0.030
3,C1-C2-C4-C5 -152°; C5-C6-C7-N8 1°; C7-N8-O9-H23 180°; C11-C12-O13-C14 -3°; C12-O13-C14-F15 63°,0.057
4,C1-C2-C4-C5 -25°; C5-C6-C7-N8 -1°; C7-N8-O9-H23 179°; C11-C12-O13-C14 -76°; C12-O13-C14-F15 -165°,0.099

CC(=O)[C@@H](O)C=O:

conformer,shape,energy above the lowest (eV)
1,C1-C2-C4-O5 172°; C2-C4-O5-H12 5°; C2-C4-C6-O7 72°; hydrogen bond O5-H···O3 1.97 Å,0.000
2,C1-C2-C4-O5 -9°; C2-C4-O5-H12 125°; C2-C4-C6-O7 -127°; hydrogen bond O5-H···O7 2.03 Å,0.002